**Conformers, computed (gas phase, atoms numbered as in the SMILES, hydrogens last, from a machine-learned potential, ±0.1 kcal/mol)**

**CS(=O)(=O)[C@H]1C[C@@H]2NCCC[C@@H]2O1**

conformer: shape | relative energy (kcal/mol)
1: C1-S2-C5-C6 -174°; C6 on C7 equatorial; O13 on C12 axial | 0.00
2: C1-S2-C5-C6 -73°; C6 on C7 equatorial; O13 on C12 axial | 2.65
3: C1-S2-C5-C6 -173° | 3.60
4: C1-S2-C5-C6 63°; C6 on C7 equatorial; O13 on C12 axial | 3.90
5: C1-S2-C5-C6 -175° | 6.35

**CS(=O)(=O)[C@H]1C[C@H]2SC[C@H]3OC[C@@]32CO1**

conformer: shape; relative energy (kcal/mol)
1: C1-S2-C5-C6 166°; 0.00
2: C1-S2-C5-C6 -172°; 0.24
3: C1-S2-C5-C6 -71°; 1.81
4: C1-S2-C5-C6 -75°; 2.22
5: C1-S2-C5-C6 -175°; 3.28

**CS(=O)(=O)[C@H]1C[C@H]2SC[C@@H]3OC[C@]23CO1**

conformer: shape | relative energy (kcal/mol)
1: C1-S2-C5-C6 -173°; S2 on C5 equatorial; S8 on C7 equatorial; C12 on C13 equatorial; C10 on C13 axial | 0.00
2: C1-S2-C5-C6 180° | 0.49
3: C1-S2-C5-C6 -73°; S2 on C5 equatorial; S8 on C7 equatorial; C12 on C13 equatorial; C10 on C13 axial | 0.94
4: C1-S2-C5-C6 -179° | 3.98
5: C1-S2-C5-C6 66°; S2 on C5 equatorial; S8 on C7 equatorial; C12 on C13 equatorial; C10 on C13 axial | 4.03

**CS(=O)(=O)[C@H]1C[C@H]2SC[C@@H]3OC[C@@]23CO1**

1: C1-S2-C5-C6 -179°; S2 on C5 equatorial; S8 on C7 equatorial; C12 on C13 axial; C10 on C13 equatorial | 0.00
2: C1-S2-C5-C6 -76°; S2 on C5 equatorial; S8 on C7 equatorial; C12 on C13 axial; C10 on C13 equatorial | 1.57
3: C1-S2-C5-C6 107° | 3.98
4: C1-S2-C5-C6 59°; S2 on C5 equatorial; S8 on C7 equatorial; C12 on C13 axial; C10 on C13 equatorial | 4.50